# Geometry, computed (gas phase, Å, at the energy minimum)

## C=C(/C=C/c1ccccc1)c1ccncc1, C15H13N

29
C=C(/C=C/c1ccccc1)c1ccncc1 C15H13N
C -2.5151 2.1805 0.5153
C -1.6395 1.2966 0.0062
C -0.6481 0.6586 0.8667
C 0.3663 -0.1127 0.4398
C 1.3850 -0.7449 1.2798
C 1.4928 -0.5196 2.6580
C 2.4749 -1.1529 3.4040
C 3.3727 -2.0252 2.7926
C 3.2811 -2.2546 1.4259
C 2.2978 -1.6170 0.6788
C -1.6803 0.9723 -1.4407
C -1.5893 1.9725 -2.4049
C -1.6608 1.6273 -3.7497
N -1.8172 0.3773 -4.1898
C -1.9075 -0.5771 -3.2586
C -1.8403 -0.3372 -1.8931
H -2.5011 2.4290 1.5677
H -3.2604 2.6540 -0.1071
H -0.7602 0.8669 1.9245
H 0.4611 -0.3047 -0.6228
H 0.8119 0.1597 3.1511
H 2.5453 -0.9634 4.4658
H 4.1368 -2.5165 3.3780
H 3.9738 -2.9271 0.9403
H 2.2297 -1.7963 -0.3864
H -1.4546 3.0040 -2.1114
H -1.5869 2.3927 -4.5114
H -2.0426 -1.5862 -3.6263
H -1.9250 -1.1559 -1.1924

Rotational constants (GHz): 1.175, 0.248, 0.215

## CC(C)Oc1onnc1NC(=O)c1cc(C#N)cnn1, C11H10N6O3

30
CC(C)Oc1onnc1NC(=O)c1cc(C#N)cnn1 C11H10N6O3
C -0.1415 -3.4726 -1.8620
C -0.7891 -2.2169 -2.3886
C 0.1582 -1.3432 -3.1799
O -1.2308 -1.4950 -1.1971
C -1.9754 -0.4315 -1.3879
O -2.7816 -0.3228 -2.4295
N -3.4885 0.9581 -2.2429
N -3.0506 1.4698 -1.1892
C -2.1142 0.6738 -0.5977
N -1.4215 1.0218 0.5564
C -0.0674 1.0900 0.5812
O 0.6650 0.8638 -0.3613
C 0.4976 1.4767 1.9212
C 1.8788 1.5961 2.0605
C 2.3322 1.9592 3.3114
C 3.7272 2.1193 3.5981
N 4.8511 2.2509 3.8408
C 1.3748 2.1717 4.3137
N 0.0699 2.0405 4.1153
N -0.3662 1.6898 2.9079
H 0.1968 -4.0857 -2.6952
H 0.7187 -3.2178 -1.2451
H -0.8444 -4.0500 -1.2660
H -1.6781 -2.4573 -2.9718
H -0.3401 -0.4484 -3.5480
H 0.9955 -1.0418 -2.5529
H 0.5333 -1.9002 -4.0374
H -1.9082 1.2341 1.4144
H 2.5283 1.4091 1.2189
H 1.6700 2.4583 5.3127

Rotational constants (GHz): 0.643, 0.168, 0.145

## CC[C@@H]1O[C@@H]1c1cccs1, C8H10OS

20
CC[C@@H]1O[C@@H]1c1cccs1 C8H10OS
C 0.3001 0.2837 -2.5428
C 0.9360 0.9255 -1.3152
C -0.0697 1.7509 -0.5735
O 0.2377 2.1385 0.7696
C -0.8441 1.2303 0.5660
C -0.6451 -0.1327 1.0999
C 0.4060 -0.6015 1.8363
C 0.2646 -1.9751 2.1804
C -0.8900 -2.5186 1.6976
S -1.8120 -1.3672 0.8248
H -0.1137 1.0392 -3.2112
H -0.5084 -0.3868 -2.2512
H 1.0309 -0.2941 -3.1048
H 1.7678 1.5681 -1.6094
H 1.3345 0.1625 -0.6480
H -0.5384 2.5438 -1.1503
H -1.8235 1.6626 0.7426
H 1.2355 0.0276 2.1193
H 0.9832 -2.5302 2.7626
H -1.2515 -3.5265 1.8075

Rotational constants (GHz): 1.922, 0.808, 0.733

## N[C@@]1(Br)CCCN1, C4H9BrN2

16
N[C@@]1(Br)CCCN1 C4H9BrN2
N -1.5531 0.9333 -1.3266
C -0.7322 0.3946 -0.2924
Br -1.9342 0.5185 1.4057
C -0.2533 -1.0512 -0.3222
C 0.9294 -1.0520 0.6549
C 1.3314 0.4351 0.7875
N 0.4451 1.1225 -0.1479
H -1.0606 0.8562 -2.2085
H -2.4335 0.4425 -1.3848
H 0.0812 -1.2485 -1.3428
H -1.0379 -1.7554 -0.0660
H 1.7513 -1.6604 0.2865
H 0.6268 -1.4438 1.6223
H 1.1690 0.7835 1.8097
H 2.3694 0.6167 0.5175
H 0.3012 2.1084 0.0072

Rotational constants (GHz): 2.634, 1.429, 1.212

## CC(=O)C/C=C\c1cccc(C(C)(C)C)c1, C15H20O

36
CC(=O)C/C=C\c1cccc(C(C)(C)C)c1 C15H20O
C -2.1442 -0.0712 4.0460
C -1.1084 -0.1294 2.9549
O -0.4943 0.8546 2.6028
C -0.8729 -1.4857 2.3082
C -2.0465 -1.9017 1.4657
C -2.1379 -1.8417 0.1290
C -1.1428 -1.3519 -0.8365
C -1.0549 -1.9890 -2.0807
C -0.1207 -1.5691 -3.0116
C 0.7313 -0.5030 -2.7259
C 0.6509 0.1658 -1.5062
C 1.5500 1.3430 -1.1434
C 2.5298 1.6830 -2.2632
C 2.3516 0.9939 0.1166
C 0.6870 2.5779 -0.8601
C -0.3002 -0.2707 -0.5770
H -2.2968 0.9561 4.3603
H -1.8084 -0.6703 4.8933
H -3.0832 -0.5008 3.6976
H -0.7374 -2.2215 3.1048
H 0.0388 -1.4301 1.7184
H -2.8929 -2.3174 1.9997
H -3.0401 -2.2499 -0.3137
H -1.7147 -2.8171 -2.3043
H -0.0504 -2.0686 -3.9681
H 1.4493 -0.1962 -3.4715
H 3.1470 2.5277 -1.9570
H 2.0112 1.9635 -3.1806
H 3.1941 0.8466 -2.4829
H 1.6946 0.8116 0.9664
H 2.9608 0.1045 -0.0502
H 3.0154 1.8205 0.3758
H 0.0968 2.8466 -1.7368
H 0.0076 2.4061 -0.0261
H 1.3261 3.4242 -0.6033
H -0.3958 0.2597 0.3596

Rotational constants (GHz): 0.724, 0.383, 0.272

## CO[C@@H]1C[C@H](Br)CCC1=O, C7H11BrO2

21
CO[C@@H]1C[C@H](Br)CCC1=O C7H11BrO2
C 0.4441 -2.3066 1.9899
O -0.5490 -1.6242 1.2448
C -0.0869 -0.4467 0.6591
C -1.3069 0.3747 0.2365
C -0.8768 1.6664 -0.4321
Br -2.4552 2.7016 -0.9277
C -0.0235 1.4122 -1.6597
C 1.2168 0.6001 -1.2664
C 0.8100 -0.6722 -0.5570
O 1.1324 -1.7725 -0.9376
H 1.2644 -2.6333 1.3526
H -0.0387 -3.1733 2.4303
H 0.8292 -1.6657 2.7891
H 0.5007 0.1410 1.3838
H -1.9046 -0.2195 -0.4572
H -1.9163 0.5728 1.1156
H -0.3487 2.3072 0.2731
H 0.2698 2.3533 -2.1210
H -0.6125 0.8565 -2.3916
H 1.8379 1.1927 -0.5884
H 1.8138 0.3355 -2.1361

Rotational constants (GHz): 1.994, 0.451, 0.385